## Bond lengths and angles, computed (gas phase, atoms numbered as in the SMILES, hydrogens last)

### C/C(=C/[C@H]1CCCN1)N(N)/C(O)=C\N

bond	length (Å)
C1-C2	1.503
C2=C3	1.350
C3-C4	1.507
C4-C5	1.534
C5-C6	1.538
C6-C7	1.548
C7-N8	1.475
C2-N9	1.401
N9-N10	1.430
N9-C11	1.420
C11-O12	1.371
C11=C13	1.336
C13-N14	1.401
N8-C4	1.488
C1-H15	1.087
C1-H16	1.089
C1-H17	1.087
C3-H18	1.083
C4-H19	1.089
C5-H20	1.091
C5-H21	1.089
C6-H22	1.088
C6-H23	1.089
C7-H24	1.088
C7-H25	1.088
N8-H26	1.016
N10-H27	1.012
N10-H28	1.017
O12-H29	0.989
C13-H30	1.080
N14-H31	1.007
N14-H32	1.009

angle	value (degrees)
C1-C2-C3	119.1
C1-C2-N9	113.8
C3-C2-N9	126.9
C2-C3-C4	131.8
C3-C4-C5	109.8
C3-C4-N8	111.7
C5-C4-N8	102.9
C4-C5-C6	103.5
C5-C6-C7	104.3
C6-C7-N8	107.0
C7-N8-C4	104.5
C2-N9-N10	113.8
C2-N9-C11	121.5
N10-N9-C11	112.5

### C/C(=C\[C@H]1CCCN1)N(N)/C(O)=C/N

bond	length (Å)
C1-C2	1.508
C2=C3	1.343
C3-C4	1.490
C4-C5	1.536
C5-C6	1.544
C6-C7	1.535
C7-N8	1.461
C2-N9	1.412
N9-N10	1.418
N9-C11	1.409
C11-O12	1.367
C11=C13	1.336
C13-N14	1.406
N8-C4	1.467
C1-H15	1.089
C1-H16	1.086
C1-H17	1.089
C3-H18	1.083
C4-H19	1.099
C5-H20	1.089
C5-H21	1.088
C6-H22	1.088
C6-H23	1.088
C7-H24	1.098
C7-H25	1.088
N8-H26	1.012
N10-H27	1.012
N10-H28	1.019
O12-H29	0.965
C13-H30	1.078
N14-H31	1.008
N14-H32	1.010

angle	value (degrees)
C1-C2-C3	123.8
C1-C2-N9	113.9
C3-C2-N9	122.1
C2-C3-C4	125.2
C3-C4-C5	113.9
C3-C4-N8	111.9
C5-C4-N8	101.2
C4-C5-C6	104.6
C5-C6-C7	104.3
C6-C7-N8	102.9
C7-N8-C4	104.4
C2-N9-N10	119.0
C2-N9-C11	119.1
N10-N9-C11	108.8

### C/C(=C/[C@H]1CCNCN1)c1cnc([C@H](N)/C=N/O)cn1

bond	length (Å)
C1-C2	1.502
C2=C3	1.341
C3-C4	1.499
C4-C5	1.532
C5-C6	1.520
C6-N7	1.459
N7-C8	1.459
C8-N9	1.448
C2-C10	1.480
C10:C11	1.400
C11:N12	1.332
N12:C13	1.335
C13-C14	1.512
C14-N15	1.464
C14-C16	1.499
C16=N17	1.272
N17-O18	1.400
C13:C19	1.394
C19:N20	1.332
N9-C4	1.472
N20:C10	1.339
C1-H21	1.091
C1-H22	1.089
C1-H23	1.088
C3-H24	1.087
C4-H25	1.095
C5-H26	1.092
C5-H27	1.093
C6-H28	1.089
C6-H29	1.101
N7-H30	1.012
C8-H31	1.100
C8-H32	1.088
N9-H33	1.015
C11-H34	1.083
C14-H35	1.092
N15-H36	1.012
N15-H37	1.012
C16-H38	1.088
O18-H39	0.960
C19-H40	1.081

angle	value (degrees)
C1-C2-C3	121.4
C1-C2-C10	115.5
C3-C2-C10	123.1
C2-C3-C4	127.8
C3-C4-C5	110.4
C3-C4-N9	110.4
C5-C4-N9	112.1
C4-C5-C6	110.6
C5-C6-N7	108.5
C6-N7-C8	110.1
N7-C8-N9	112.0
C8-N9-C4	111.2
C2-C10-C11	122.2
C2-C10-N20	117.1

### C/C(=C/[C@H]1CCNCN1)c1cnc([C@@H](N)/C=N/O)cn1

bond	length (Å)
C1-C2	1.501
C2=C3	1.341
C3-C4	1.499
C4-C5	1.531
C5-C6	1.520
C6-N7	1.459
N7-C8	1.459
C8-N9	1.448
C2-C10	1.481
C10:C11	1.401
C11:N12	1.330
N12:C13	1.337
C13-C14	1.517
C14-N15	1.452
C14-C16	1.510
C16=N17	1.271
N17-O18	1.403
C13:C19	1.392
C19:N20	1.334
N9-C4	1.472
N20:C10	1.337
C1-H21	1.089
C1-H22	1.091
C1-H23	1.088
C3-H24	1.087
C4-H25	1.094
C5-H26	1.092
C5-H27	1.093
C6-H28	1.102
C6-H29	1.089
N7-H30	1.012
C8-H31	1.100
C8-H32	1.088
N9-H33	1.015
C11-H34	1.083
C14-H35	1.094
N15-H36	1.011
N15-H37	1.014
C16-H38	1.085
O18-H39	0.959
C19-H40	1.080

angle	value (degrees)
C1-C2-C3	121.7
C1-C2-C10	115.6
C3-C2-C10	122.7
C2-C3-C4	127.3
C3-C4-C5	110.6
C3-C4-N9	110.6
C5-C4-N9	112.0
C4-C5-C6	110.3
C5-C6-N7	108.5
C6-N7-C8	110.2
N7-C8-N9	112.0
C8-N9-C4	111.1
C2-C10-C11	121.9
C2-C10-N20	117.4

### C/C(=C\C[C@H](Oc1cc[nH]c1)OC(F)(F)F)c1nnns1

bond	length (Å)
C1-C2	1.500
C2=C3	1.343
C3-C4	1.494
C4-C5	1.516
C5-O6	1.381
O6-C7	1.380
C7:C8	1.417
C8:C9	1.374
C9:N10	1.367
N10:C11	1.369
C5-O12	1.448
O12-C13	1.336
C13-F14	1.336
C13-F15	1.320
C13-F16	1.345
C2-C17	1.468
C17:N18	1.317
N18:N19	1.347
N19:N20	1.281
N20:S21	1.677
C11:C7	1.372
S21:C17	1.703
C1-H22	1.091
C1-H23	1.092
C1-H24	1.085
C3-H25	1.082
C4-H26	1.091
C4-H27	1.086
C5-H28	1.092
C8-H29	1.075
C9-H30	1.074
N10-H31	1.001
C11-H32	1.075

angle	value (degrees)
C1-C2-C3	126.2
C1-C2-C17	116.1
C3-C2-C17	117.8
C2-C3-C4	126.5
C3-C4-C5	110.0
C4-C5-O6	108.0
C4-C5-O12	109.0
O6-C5-O12	108.1
C5-O6-C7	115.1
O6-C7-C8	127.0
O6-C7-C11	123.9
C8-C7-C11	109.0
C7-C8-C9	106.1
C8-C9-N10	108.3

### C/C(=C/C[C@H]1[C@H](C#N)[C@H]1C(N)=O)c1cccc(S)c1

bond	length (Å)
C1-C2	1.502
C2=C3	1.341
C3-C4	1.509
C4-C5	1.511
C5-C6	1.503
C6-C7	1.438
C7#N8	1.157
C6-C9	1.515
C9-C10	1.494
C10-N11	1.355
C10=O12	1.220
C2-C13	1.485
C13:C14	1.398
C14:C15	1.389
C15:C16	1.392
C16:C17	1.393
C17-S18	1.774
C17:C19	1.394
C9-C5	1.517
C19:C13	1.394
C1-H20	1.088
C1-H21	1.091
C1-H22	1.091
C3-H23	1.085
C4-H24	1.086
C4-H25	1.091
C5-H26	1.083
C6-H27	1.081
C9-H28	1.081
N11-H29	1.003
N11-H30	1.001
C14-H31	1.082
C15-H32	1.081
C16-H33	1.081
S18-H34	1.340
C19-H35	1.081

angle	value (degrees)
C1-C2-C3	121.5
C1-C2-C13	116.5
C3-C2-C13	122.0
C2-C3-C4	126.4
C3-C4-C5	112.5
C4-C5-C6	121.0
C4-C5-C9	122.2
C6-C5-C9	60.2
C5-C6-C7	119.1
C5-C6-C9	60.4
C7-C6-C9	118.5
C6-C7-N8	178.7
C6-C9-C10	115.9
C6-C9-C5	59.4